Computed geometry and vibrations (isolated molecules, Å, at the energy minimum)

N=C(O)CCCl, C3H6ClNO:

Harmonic vibrations (cm^-1): 49, 93, 231, 352, 442, 530, 575, 668, 700, 816, 851, 950, 982, 1060, 1109, 1174, 1239, 1270, 1331, 1372, 1446, 1470, 1494, 1742, 3051, 3105, 3124, 3172, 3538, 3775
Zero-point energy: 249 kJ/mol
Entropy at 298.15 K (vibrations below 60 cm^-1 counted as 60): 343.3 J/(mol K)
Rotational constants (GHz): 4.873, 1.730, 1.620

12
N=C(O)CCCl C3H6ClNO
N 1.80 0.03 -1.12
C 0.78 -0.42 -0.51
O 0.12 -1.49 -1.01
C 0.14 0.07 0.76
C -1.32 0.41 0.58
Cl -1.53 1.77 -0.56
H 2.17 0.84 -0.64
H 0.58 -1.73 -1.82
H 0.22 -0.73 1.50
H 0.69 0.94 1.12
H -1.88 -0.43 0.18
H -1.76 0.72 1.52

N=C(O)COC(F)(F)F, C3H4F3NO2:

Harmonic vibrations (cm^-1): 22, 67, 138, 143, 259, 359, 437, 485, 490, 572, 601, 626, 640, 698, 880, 903, 926, 1049, 1103, 1133, 1202, 1244, 1274, 1275, 1319, 1385, 1487, 1509, 1762, 3071, 3126, 3535, 3779
Zero-point energy: 224 kJ/mol
Entropy at 298.15 K (vibrations below 60 cm^-1 counted as 60): 386.0 J/(mol K)
Rotational constants (GHz): 3.687, 0.841, 0.781

13
N=C(O)COC(F)(F)F C3H4F3NO2
N -1.79 0.96 1.03
C -0.78 0.25 1.30
O -0.51 -0.16 2.55
C 0.29 -0.26 0.38
O -0.03 0.19 -0.94
C 0.85 -0.18 -1.89
F 0.44 0.30 -3.04
F 2.08 0.27 -1.65
F 0.94 -1.51 -1.99
H -1.83 1.17 0.04
H -1.22 0.20 3.11
H 0.31 -1.35 0.41
H 1.26 0.12 0.69

N=C(O)Cc1ccc(C(F)(F)F)cc1, C9H8F3NO:

Harmonic vibrations (cm^-1): 5, 25, 47, 51, 129, 178, 253, 272, 326, 387, 406, 418, 429, 494, 509, 582, 585, 605, 610, 646, 663, 748, 781, 831, 856, 865, 874, 903, 955, 979, 993, 1039, 1092, 1102, 1128, 1180, 1199, 1207, 1212, 1232, 1251, 1333, 1336, 1351, 1359, 1448, 1449, 1476, 1563, 1631, 1671, 1734, 3057, 3102, 3184, 3184, 3212, 3213, 3520, 3774
Zero-point energy: 423 kJ/mol
Entropy at 298.15 K (vibrations below 60 cm^-1 counted as 60): 465.9 J/(mol K)
Rotational constants (GHz): 2.049, 0.283, 0.280

22
N=C(O)Cc1ccc(C(F)(F)F)cc1 C9H8F3NO
N 1.39 -2.10 -1.75
C 0.30 -1.83 -2.34
O -0.02 -2.45 -3.49
C -0.78 -0.86 -1.95
C -0.51 -0.14 -0.66
C 0.19 1.07 -0.66
C 0.48 1.72 0.53
C 0.08 1.16 1.73
C 0.35 1.89 3.02
F 0.47 1.04 4.05
F 1.47 2.61 2.96
F -0.64 2.73 3.33
C -0.62 -0.04 1.75
C -0.91 -0.68 0.56
H 1.49 -1.55 -0.90
H 0.71 -3.05 -3.68
H -0.90 -0.15 -2.77
H -1.72 -1.42 -1.88
H 0.51 1.50 -1.60
H 1.02 2.66 0.52
H -0.93 -0.47 2.69
H -1.44 -1.62 0.57